## Calculated isomers (isolated molecules, 298.15 K)

### C7H11FOS (±0.009 eV)

isomer	enthalpy above the lowest of these (eV)
CS[C@H]1CCC(=O)[C@H](F)C1	0.000
CS[C@H]1CCC(=O)[C@@H](F)C1	0.030

### C12H16O (±0.01 eV)

isomer	enthalpy above the lowest of these (eV)
CC(C)(C)/C=C/C=C/c1ccco1	0.000
CC(C)(C)/C=C/C=C\c1ccco1	0.070
CC(C)(C)/C=C\C=C\c1ccco1	0.165
CC(C)(C)/C=C\C=C/c1ccco1	0.275

### C12H16N6O2S (±0.013 eV)

isomer	enthalpy above the lowest of these (eV)
CC(C)N1CCO[C@H]1Nc1nc2csnc2nc1/C=N/O	0.000
CC(C)N1CCO[C@H]1Nc1nc2csnc2nc1/C=N\O	0.201

### C13H20N6O2 (±0.013 eV)

isomer	enthalpy above the lowest of these (eV)
C=CO[C@H]1N[C@H]2CC[C@@H](/N=C/c3nc[nH]n3)C[C@H]2[C@@H]1NO	0.000
C=CO[C@H]1N[C@@H]2CC[C@H](/N=C/c3nc[nH]n3)C[C@H]2[C@@H]1NO	0.019
C=CO[C@H]1N[C@H]2CC[C@H](/N=C\c3nc[nH]n3)C[C@@H]2[C@H]1NO	0.103
C=CO[C@H]1N[C@@H]2CC[C@H](/N=C/c3nc[nH]n3)C[C@@H]2[C@H]1NO	0.111

### C4H5N3O4 (±0.009 eV)

isomer	enthalpy above the lowest of these (eV)
NC(=O)/C=N/C(=O)C[N+](=O)[O-]	0.000
NC(=O)/C=N\C(=O)C[N+](=O)[O-]	0.067

### C8H21NSi2 (±0.009 eV)

isomer	enthalpy above the lowest of these (eV)
C[Si](C)(C)[C@H]1C[N@@]1[Si](C)(C)C	0.000
C[Si](C)(C)[C@H]1C[N@]1[Si](C)(C)C	0.001

### C12H14O (±0.02 eV)

isomer	enthalpy above the lowest of these (eV)
C1=CC[C@H](Oc2ccccc2)CC1	0.000
Cc1ccc([C@H]2[C@@H]3[C@@H](CO)[C@H]23)cc1	1.623
OC[C@H]1[C@H]2[C@H](Cc3ccccc3)[C@@H]12	1.731
CC#C[C@@H]1C=C[C@H](CC(C)=O)C=C1	1.851
C#CC[C@@H]1C=C[C@H](CC(C)=O)C=C1	1.919

### C3H6O2 (±0.011 eV)

isomer	enthalpy above the lowest of these (eV)
CCC(=O)O	0.000
COC(C)=O	0.442
CC(=O)CO	0.835
C[C@H](O)C=O	1.022
C/C(O)=C/O	1.267
C=CC(O)O	1.344
C=COCO	1.733
C1COOC1	3.658